# Vibrations, computed (isolated molecules, harmonic)

## OCCC[C@H](CO)C1CC1, C8H16O2

Frequencies (harmonic, cm-1): 55, 78, 82, 131, 163, 188, 221, 239, 271, 315, 339, 414, 461, 466, 515, 654, 776, 804, 825, 834, 888, 902, 933, 946, 981, 1026, 1045, 1050, 1067, 1078, 1116, 1124, 1140, 1146, 1160, 1203, 1217, 1227, 1251, 1260, 1277, 1300, 1320, 1353, 1387, 1400, 1414, 1430, 1449, 1453, 1473, 1482, 1491, 1509, 1518, 1524, 2999, 3006, 3021, 3026, 3043, 3065, 3067, 3073, 3085, 3136, 3140, 3147, 3227, 3240, 3741, 3867
Zero-point energy: 147.6 kcal/mol
Entropy at 298.15 K (vibrations below 60 cm^-1 counted as 60): 438.0 J/(mol K)
Rotational constants (GHz): 1.749, 0.878, 0.710

## OCCC[C@H](CO)c1cccs1, C9H14O2S

Frequencies (harmonic, cm-1): 29, 42, 63, 90, 113, 151, 177, 198, 241, 264, 285, 343, 365, 434, 446, 517, 569, 571, 634, 662, 710, 756, 776, 846, 867, 905, 916, 928, 964, 1015, 1048, 1060, 1095, 1097, 1100, 1110, 1145, 1162, 1195, 1226, 1242, 1264, 1285, 1296, 1333, 1350, 1356, 1381, 1407, 1414, 1429, 1456, 1481, 1485, 1501, 1515, 1528, 1578, 2998, 3000, 3014, 3032, 3041, 3050, 3077, 3094, 3103, 3207, 3224, 3254, 3802, 3862
Zero-point energy: 137.5 kcal/mol
Entropy at 298.15 K (vibrations below 60 cm^-1 counted as 60): 478.8 J/(mol K)
Rotational constants (GHz): 1.103, 0.500, 0.400

## OCCCC(F)F, C4H8F2O

Frequencies (harmonic, cm-1): 54, 94, 149, 176, 250, 290, 423, 459, 526, 577, 772, 915, 924, 981, 1085, 1088, 1122, 1146, 1168, 1209, 1251, 1292, 1316, 1340, 1394, 1413, 1448, 1459, 1484, 1500, 1530, 3007, 3040, 3056, 3062, 3088, 3098, 3128, 3864
Zero-point energy: 77.5 kcal/mol
Entropy at 298.15 K (vibrations below 60 cm^-1 counted as 60): 369.9 J/(mol K)
Rotational constants (GHz): 5.958, 1.162, 1.021

## C#C[C@H](Cl)CB(O)O, C4H6BClO2

Frequencies (harmonic, cm-1): 44, 78, 133, 161, 245, 304, 369, 441, 465, 476, 581, 630, 653, 666, 669, 697, 784, 861, 940, 1036, 1059, 1077, 1196, 1219, 1273, 1332, 1414, 1444, 1456, 2172, 3028, 3103, 3108, 3458, 3819, 3852
Zero-point energy: 63.2 kcal/mol
Entropy at 298.15 K (vibrations below 60 cm^-1 counted as 60): 390.3 J/(mol K)
Rotational constants (GHz): 2.114, 1.303, 0.997